**Electron affinities of radicals, calculated (gas phase, 298.15 K, ±1.8 kJ/mol)**

radical,anion,electron affinity (kJ/mol)
C=CCC([NH])CO,C=CCC([NH-])CO,152
CC#C[C](C)C#N,CC#C[C-](C)C#N,153
C=CCC(N)C[O],C=CCC(N)C[O-],208
[NH]C1=CC1C(F)(F)F,[NH-]C1=CC1C(F)(F)F,214